Acidities of CCc1cccc(C(=O)NCN(C)C)c1 (computed, isolated molecules, 298.15 K, machine-learned potential, ±0.03 eV)

| ion formed | atom | deprotonation enthalpy (eV) |
| --- | --- | --- |
| CCc1cccc(C(=O)[N-]CN(C)C)c1 | N | 15.242 |